## Computed enthalpies of homolysis (isolated molecules, 298.15 K, machine-learned potential, ±2 kJ/mol)

### CC(C)(C)N1CCC(c2ccccc2)CC1=O

bond: radicals formed | enthalpy of homolysis (kJ/mol)
C-C: methyl radical ([CH3]) + C[C](C)N1CCC(c2ccccc2)CC1=O | 342
C-N: tert-butyl radical (C[C](C)C) + O=C1CC(c2ccccc2)CC[N]1 | 359
C-C: CC(C)(C)N1CC[CH]CC1=O + phenyl radical ([c]1ccccc1) | 421
C-H: [CH2]C(C)(C)N1CCC(c2ccccc2)CC1=O + hydrogen atom ([H]) | 427
C-H: CC(C)(C)N1[CH]CC(c2ccccc2)CC1=O + hydrogen atom ([H]) | 377
C-H: CC(C)(C)N1C[CH]C(c2ccccc2)CC1=O + hydrogen atom ([H]) | 415
C-H: CC(C)(C)N1CC[C](c2ccccc2)CC1=O + hydrogen atom ([H]) | 360
C-H: CC(C)(C)N1CCC(c2[c]cccc2)CC1=O + hydrogen atom ([H]) | 468
C-H: CC(C)(C)N1CCC(c2c[c]ccc2)CC1=O + hydrogen atom ([H]) | 471
C-H: CC(C)(C)N1CCC(c2cc[c]cc2)CC1=O + hydrogen atom ([H]) | 473
C-H: CC(C)(C)N1CCC(c2ccccc2)[CH]C1=O + hydrogen atom ([H]) | 390

### CC(C)C1CCN(C#N)C(=O)C1

C-C: methyl radical ([CH3]) + C[CH]C1CCN(C#N)C(=O)C1 | 367
C-C: isopropyl radical (C[CH]C) + N#CN1CC[CH]CC1=O | 360
C-N: CC(C)C1CC[N]C(=O)C1 + [C]#N | 482
C-H: [CH2]C(C)C1CCN(C#N)C(=O)C1 + hydrogen atom ([H]) | 425
C-H: C[C](C)C1CCN(C#N)C(=O)C1 + hydrogen atom ([H]) | 404
C-H: CC(C)[C]1CCN(C#N)C(=O)C1 + hydrogen atom ([H]) | 405
C-H: CC(C)C1[CH]CN(C#N)C(=O)C1 + hydrogen atom ([H]) | 417
C-H: CC(C)C1C[CH]N(C#N)C(=O)C1 + hydrogen atom ([H]) | 395
C-H: CC(C)C1[CH]C(=O)N(C#N)CC1 + hydrogen atom ([H]) | 390

### CC(C)C1CCN(C(=O)O)C(=O)C1

C-C: methyl radical ([CH3]) + C[CH]C1CCN(C(=O)O)C(=O)C1 | 366
C-C: isopropyl radical (C[CH]C) + O=C(O)N1CC[CH]CC1=O | 356
C-N: CC(C)C1CC[N]C(=O)C1 + O=[C]O | 438
C-O: CC(C)C1CCN([C]=O)C(=O)C1 + hydroxyl radical ([OH]) | 474
C-H: [CH2]C(C)C1CCN(C(=O)O)C(=O)C1 + hydrogen atom ([H]) | 423
C-H: C[C](C)C1CCN(C(=O)O)C(=O)C1 + hydrogen atom ([H]) | 404
C-H: CC(C)[C]1CCN(C(=O)O)C(=O)C1 + hydrogen atom ([H]) | 401
C-H: CC(C)C1[CH]CN(C(=O)O)C(=O)C1 + hydrogen atom ([H]) | 413
C-H: CC(C)C1C[CH]N(C(=O)O)C(=O)C1 + hydrogen atom ([H]) | 395
O-H: CC(C)C1CCN(C([O])=O)C(=O)C1 + hydrogen atom ([H]) | 470
C-H: CC(C)C1[CH]C(=O)N(C(=O)O)CC1 + hydrogen atom ([H]) | 385

### CC(C)C1CCN(C(C)C)C(=O)C1

C-C: methyl radical ([CH3]) + C[CH]C1CCN(C(C)C)C(=O)C1 | 367
C-C: isopropyl radical (C[CH]C) + CC(C)N1CC[CH]CC1=O | 358
C-N: CC(C)C1CC[N]C(=O)C1 + isopropyl radical (C[CH]C) | 383
C-C: C[CH]N1CCC(C(C)C)CC1=O + methyl radical ([CH3]) | 350
C-H: [CH2]C(C)C1CCN(C(C)C)C(=O)C1 + hydrogen atom ([H]) | 427
C-H: C[C](C)C1CCN(C(C)C)C(=O)C1 + hydrogen atom ([H]) | 405
C-H: CC(C)[C]1CCN(C(C)C)C(=O)C1 + hydrogen atom ([H]) | 404
C-H: CC(C)C1[CH]CN(C(C)C)C(=O)C1 + hydrogen atom ([H]) | 416
C-H: CC(C)C1C[CH]N(C(C)C)C(=O)C1 + hydrogen atom ([H]) | 381
C-H: C[C](C)N1CCC(C(C)C)CC1=O + hydrogen atom ([H]) | 402
C-H: [CH2]C(C)N1CCC(C(C)C)CC1=O + hydrogen atom ([H]) | 425
C-H: CC(C)C1[CH]C(=O)N(C(C)C)CC1 + hydrogen atom ([H]) | 391

### CC(C)C1CCN(C(F)(F)F)C(=O)C1

C-C: methyl radical ([CH3]) + C[CH]C1CCN(C(F)(F)F)C(=O)C1 | 367
C-C: isopropyl radical (C[CH]C) + O=C1C[CH]CCN1C(F)(F)F | 363
C-N: CC(C)C1CC[N]C(=O)C1 + F[C](F)F | 414
C-F: CC(C)C1CCN([C](F)F)C(=O)C1 + fluorine atom ([F]) | 521
C-H: [CH2]C(C)C1CCN(C(F)(F)F)C(=O)C1 + hydrogen atom ([H]) | 425
C-H: C[C](C)C1CCN(C(F)(F)F)C(=O)C1 + hydrogen atom ([H]) | 405
C-H: CC(C)[C]1CCN(C(F)(F)F)C(=O)C1 + hydrogen atom ([H]) | 404
C-H: CC(C)C1[CH]CN(C(F)(F)F)C(=O)C1 + hydrogen atom ([H]) | 418
C-H: CC(C)C1C[CH]N(C(F)(F)F)C(=O)C1 + hydrogen atom ([H]) | 392
C-H: CC(C)C1[CH]C(=O)N(C(F)(F)F)CC1 + hydrogen atom ([H]) | 390

### CC(C)C1CCN(C(N)=O)C(=O)C1

C-C: methyl radical ([CH3]) + C[CH]C1CCN(C(N)=O)C(=O)C1 | 367
C-C: isopropyl radical (C[CH]C) + NC(=O)N1CC[CH]CC1=O | 354
C-N: CC(C)C1CC[N]C(=O)C1 + N[C]=O | 419
C-N: CC(C)C1CCN([C]=O)C(=O)C1 + amino radical ([NH2]) | 433
C-H: [CH2]C(C)C1CCN(C(N)=O)C(=O)C1 + hydrogen atom ([H]) | 426
C-H: C[C](C)C1CCN(C(N)=O)C(=O)C1 + hydrogen atom ([H]) | 406
C-H: CC(C)[C]1CCN(C(N)=O)C(=O)C1 + hydrogen atom ([H]) | 400
C-H: CC(C)C1[CH]CN(C(N)=O)C(=O)C1 + hydrogen atom ([H]) | 412
C-H: CC(C)C1C[CH]N(C(N)=O)C(=O)C1 + hydrogen atom ([H]) | 393
N-H: CC(C)C1CCN(C([NH])=O)C(=O)C1 + hydrogen atom ([H]) | 476
C-H: CC(C)C1[CH]C(=O)N(C(N)=O)CC1 + hydrogen atom ([H]) | 386